# Heats of reaction, computed (gas phase, 298.15 K, ±0.6 kcal/mol)

reaction                                                                                             heat of reaction (kcal/mol)
[N-]=[N+]=NC(=O)CC(F)(F)F + methane, C -> CCC(=O)N=[N+]=[N-] + fluoroform, FC(F)F                    3.9
[N-]=[N+]=NC(=O)CC(F)(F)F -> O=C=NCC(F)(F)F + nitrogen, N#N                                          -54.6
[N-]=[N+]=NC(=O)CC(F)(F)F + acetylene, C#C -> O=C(CC(F)(F)F)n1ccnn1                                  -59.9
[N-]=[N+]=NC(=O)CC(F)(F)F + hydrogen, [H][H] -> NC(=O)CC(F)(F)F + nitrogen, N#N                      -85.1
[N-]=[N+]=NC(=O)CC(F)(F)F + chlorine, ClCl -> [N-]=[N+]=NC(=O)C(Cl)C(F)(F)F + hydrogen chloride, Cl  -20.4
[N-]=[N+]=NC(=O)CC(F)(F)F + methane, C -> CCC(F)(F)F + [N-]=[N+]=NC=O                                4.0